A distorted molecule, calculated positions (Å) and forces (eV/Å, ±0.009). Atoms in the order of the SMILES, hydrogens last

# C=CC/C=C\O[C@H](C=C)C1CCC1

Energy above the relaxed shape: 1.657 eV

atom x y z Fx Fy Fz
C1 3.890 0.879 -2.880 -3.057 2.736 2.640
C2 2.917 0.508 -1.954 4.225 -1.150 -4.080
C3 2.015 1.372 -1.315 -2.650 2.262 1.899
C4 2.150 1.372 0.193 0.019 -0.519 0.316
C5 1.306 0.788 1.036 -2.317 -0.705 -0.425
O6 0.071 0.287 0.552 0.322 -0.468 1.342
C7 -0.772 -0.349 1.599 3.638 0.248 0.301
C8 -0.242 -1.719 2.019 1.885 -0.607 -3.329
C9 0.763 -2.386 1.318 -2.275 0.899 2.624
C10 -2.129 -0.331 1.182 -4.070 -2.435 -3.283
C11 -2.872 0.883 0.561 4.249 -0.086 -1.851
C12 -3.506 0.014 -0.520 2.019 0.259 0.043
C13 -2.377 -1.007 -0.295 -1.437 -1.474 1.667
H14 3.995 1.993 -3.104 0.061 -1.685 0.151
H15 4.530 0.191 -3.307 1.102 -1.192 -0.861
H16 2.866 -0.554 -1.857 -0.352 -0.613 0.647
H17 2.112 2.396 -1.702 0.079 -0.180 0.118
H18 0.962 1.085 -1.470 0.338 -0.032 -0.297
H19 3.013 1.724 0.700 0.919 0.435 -0.117
H20 1.404 0.666 2.117 0.321 0.288 -0.382
H21 -0.680 0.266 2.460 0.270 0.904 1.047
H22 -0.836 -2.213 2.730 -0.469 -0.583 1.113
H23 1.243 -1.826 0.553 0.540 -0.066 -0.566
H24 1.088 -3.387 1.653 -0.176 0.753 -0.487
H25 -2.840 -0.893 1.845 0.939 0.541 -0.120
H26 -1.975 1.524 0.145 -2.109 -0.797 0.561
H27 -3.457 1.391 1.208 -1.880 1.987 1.864
H28 -3.579 0.384 -1.508 0.026 0.724 -0.950
H29 -4.457 -0.342 -0.269 -1.277 -0.714 0.714
H30 -1.516 -0.942 -0.906 0.733 0.584 -0.667
H31 -2.717 -2.070 -0.351 0.380 0.683 0.370